**Calculated geometry of CS(=O)(=O)/C=C/CC(=O)O, C5H8O4S (isolated molecules, Å, at the energy minimum)**

Rotational constants (GHz): 3.037, 0.465, 0.448

18
C5H8O4S
O -2.048 0.207 -2.743
H -1.276 -1.181 -0.454
H 0.053 1.464 0.375
C -0.375 0.483 0.536
C -0.828 -0.198 -0.512
C -0.440 -0.029 1.936
O -0.365 1.881 -1.994
C 0.469 -0.382 -2.945
O 1.928 0.405 2.118
C 0.914 -0.023 2.599
H 0.487 0.001 -3.963
H -1.094 0.604 2.541
H 1.417 -0.198 -2.448
O 0.852 -0.564 3.831
H -0.850 -1.037 1.986
S -0.800 0.521 -2.114
H 1.744 -0.516 4.196
H 0.215 -1.438 -2.945